A distorted molecule, calculated positions (Å), displacements from the relaxed shape (Å), forces (eV/Å, ±0.009) and work on the way back, half of force times distance (eV). Atoms in the order of the SMILES, hydrogens last

# C=C(C)[C@H]1O[C@@H]1CCl

C1: at (0.644, 0.380, -2.172); moved by (0.000, 0.000, 0.000); force (0.002, -0.015, 0.033); work (0.000)
C2: at (-0.081, -0.240, -1.241); moved by (0.000, 0.000, 0.000); force (-0.132, 0.143, 0.103); work (0.000)
C3: at (-1.469, -0.759, -1.463); moved by (0.000, 0.000, 0.000); force (-0.010, -0.020, -0.005); work (0.000)
C4: at (0.448, -0.453, 0.129); moved by (0.000, 0.000, 0.000); force (-0.212, -1.516, -0.657); work (0.000)
O5: at (1.722, 0.110, 0.449); moved by (0.000, 0.000, 0.000); force (0.991, -0.790, -0.045); work (0.000)
C6: at (0.593, 0.553, 1.118); moved by (0.028, -0.099, 0.034); force (-1.511, 5.679, -1.484); work (0.327)
C7: at (0.490, 0.407, 2.556); moved by (0.000, 0.000, 0.000); force (0.122, -0.992, 1.273); work (0.000)
Cl8: at (-1.193, 0.626, 3.112); moved by (0.000, 0.000, 0.000); force (0.100, -0.002, -0.141); work (0.000)
H9: at (0.246, 0.544, -3.163); moved by (0.000, 0.000, 0.000); force (0.011, -0.019, 0.012); work (0.000)
H10: at (1.643, 0.726, -1.952); moved by (0.000, 0.000, 0.000); force (0.003, 0.017, 0.002); work (0.000)
H11: at (-1.512, -1.836, -1.290); moved by (0.000, 0.000, 0.000); force (-0.001, 0.005, -0.005); work (0.000)
H12: at (-1.803, -0.561, -2.479); moved by (0.000, 0.000, 0.000); force (0.011, 0.001, 0.010); work (0.000)
H13: at (-2.170, -0.295, -0.768); moved by (0.000, 0.000, 0.000); force (-0.003, 0.004, 0.000); work (0.000)
H14: at (0.288, -1.443, 0.549); moved by (0.000, 0.000, 0.000); force (0.145, -0.222, -0.229); work (0.000)
H15: at (0.286, 1.644, 0.744); moved by (0.000, 0.000, 0.000); force (0.481, -2.221, 0.855); work (0.000)
H16: at (0.792, -0.609, 2.791); moved by (0.000, 0.000, 0.000); force (-0.008, -0.086, 0.416); work (0.000)
H17: at (1.105, 1.109, 3.111); moved by (0.000, 0.000, 0.000); force (0.010, 0.031, -0.138); work (0.000)

Sum of the work: 0.327 eV. Energy above the relaxed shape: 0.349 eV